Bonds broken and formed (computed, gas phase, 298.15 K, bond dissociation enthalpies in kJ/mol, ±2 kJ/mol):

C=CC=CC(=O)OC(C)=O + F -> C=CC=CF + CC(=O)OC=O; broken C-C in C=CC=CC(=O)OC(C)=O 431.7, F-H in F 570.3; formed C-F in C=CC=CF 520.4, C-H in CC(=O)OC=O 408.9; ΔH 1002.0 - 929.3 = 72.7 kJ/mol

Clc1c[nH]c2ccccc12 + ClCl -> Clc1ccc2[nH]cc(Cl)c2c1 + Cl; broken C-H in Clc1c[nH]c2ccccc12 473.8, Cl-Cl in ClCl 242.0; formed C-Cl in Clc1ccc2[nH]cc(Cl)c2c1 406.1, H-Cl in Cl 431.1; ΔH 715.8 - 837.2 = -121.4 kJ/mol

O=P(O)(O)OCC(O)c1ccccc1 + C -> CC(O)c1ccccc1 + COP(=O)(O)O; broken C-C in O=P(O)(O)OCC(O)c1ccccc1 331.9, C-H in C 438.0; formed C-C in CC(O)c1ccccc1 316.8, C-H in COP(=O)(O)O 419.0; ΔH 769.9 - 735.8 = 34.1 kJ/mol